Reaction thermochemistry, calculated (isolated molecules, 298.15 K, ±3 kJ/mol):

| reaction | type | heat of reaction (kJ/mol) | ΔG (kJ/mol) |
| --- | --- | --- | --- |
| O=Cc1ccccc1S + nitric acid (O[N+](=O)[O-]) → O=Cc1cccc([N+](=O)[O-])c1S + water (O) | nitration of the aromatic ring with nitric acid | -96 | -92 |
| C=C(C)COCB(O)O + bromine (BrBr) → CC(Br)(CBr)COCB(O)O | addition of bromine to the C=C bond | -120 | -70 |
| CC1(N)COSC1 + chlorine (ClCl) → CC1(N)COSC1Cl + hydrogen chloride (Cl) | chlorination of a saturated carbon | -120 | -117 |